Isomers (computed, isolated molecules, 298.15 K)

C11H10N2O4 (±0.03 eV)

isomer: enthalpy above the lowest of these (eV)
N#CCCOC(=O)Cc1ccc([N+](=O)[O-])cc1: 0.000
N#CCCC(=O)OCc1ccc([N+](=O)[O-])cc1: 0.027
O=C(O)C/C=C/C=N/c1ccc([N+](=O)[O-])cc1: 0.342
O=C(Cc1ccc([N+](=O)[O-])cc1)/N=C/[C@H]1CO1: 1.719
C=C/C=N/OC(=O)Cc1ccc([N+](=O)[O-])cc1: 1.997

C4H9NO4S (±0.009 eV)

C[S@](=O)N[C@H](CO)C(=O)O: 0.000
C[S@](=O)N[C@@H](CO)C(=O)O: 0.024

C11H13ClFNO2 (±0.011 eV)

CC[C@]1(Cl)CCC[C@@H]1C(=O)c1cnoc1F: 0.000
CC[C@]1(Cl)CCC[C@H]1C(=O)c1cnoc1F: 0.021

C5H7NO4 (±0.009 eV)

O=C(O)C/C=N/C(=O)CO: 0.000
O=C(O)C/C=N\C(=O)CO: 0.062

C6H10O2 (±0.008 eV)

C=CC[C@H]1O[C@@H]1CO: 0.000
C=CC[C@H]1O[C@H]1CO: 0.101

C17H17NO2 (±0.013 eV)

NC(=O)c1ccc2c(c1)[C@H]([C@H](O)c1ccccc1)CC2: 0.000
NC(=O)c1ccc2c(c1)[C@H]([C@@H](O)c1ccccc1)CC2: 0.039

C10H11N3O5 (±0.012 eV)

CO/C(Cc1ccc([N+](=O)[O-])cc1)=N/C[N+](=O)[O-]: 0.000
CO/C(Cc1ccc([N+](=O)[O-])cc1)=N\C[N+](=O)[O-]: 0.117

C12H13Br (±0.01 eV)

Br/C(=C\Cc1ccccc1)C1CC1: 0.000
Br/C(=C/Cc1ccccc1)C1CC1: 0.076